Vibrations of C[Si](C)(C)[C@H]1C[C@H]1[C@H]1CO1, C8H16OSi (computed, gas phase, harmonic)

Vibrational wavenumbers, cm⁻¹: 60, 87, 108, 145, 160, 164, 176, 185, 204, 215, 220, 235, 309, 329, 506, 560, 601, 662, 680, 701, 702, 737, 772, 774, 845, 854, 865, 870, 873, 894, 936, 975, 1005, 1068, 1081, 1106, 1131, 1139, 1166, 1180, 1222, 1282, 1283, 1284, 1291, 1325, 1404, 1452, 1457, 1463, 1465, 1469, 1475, 1483, 1498, 1528, 3023, 3025, 3027, 3103, 3104, 3106, 3108, 3114, 3119, 3120, 3126, 3128, 3138, 3153, 3211, 3229
Zero-point energy: 583.2 kJ/mol
Entropy at 298.15 K (vibrations below 60 cm^-1 counted as 60): 465.3 J/(mol K)
Rotational constants (GHz): 1.827, 0.805, 0.734